**Isomers (computed, isolated molecules, 298.15 K)**

C7H14N2 (±0.018 eV):

{"isomer": "CN(C)C(=N)CC1CC1", "enthalpy_above_the_lowest_of_these_ev": 0.696}
{"isomer": "C=C(C)C(=N)CN(C)C", "enthalpy_above_the_lowest_of_these_ev": 0.614}
{"isomer": "CN(C)C(C)(C)CC#N", "enthalpy_above_the_lowest_of_these_ev": 0.017}
{"isomer": "C[C@@H](CCC#N)N(C)C", "enthalpy_above_the_lowest_of_these_ev": 0.006}
{"isomer": "C[C@@H](C#N)CCN(C)C", "enthalpy_above_the_lowest_of_these_ev": 0.000}

C7H10O2Si (±0.009 eV):

{"isomer": "CC#C[C@@H]1COC(=O)[C@H]1[SiH3]", "enthalpy_above_the_lowest_of_these_ev": 0.003}
{"isomer": "CC#C[C@@H]1COC(=O)[C@@H]1[SiH3]", "enthalpy_above_the_lowest_of_these_ev": 0.000}

C7H7ClO2 (±0.02 eV):

{"isomer": "C#CC[C@@H](O)/C=C/C(=O)Cl", "enthalpy_above_the_lowest_of_these_ev": 1.654}
{"isomer": "CC#CCOC(=O)/C=C/Cl", "enthalpy_above_the_lowest_of_these_ev": 1.570}
{"isomer": "CC#CC(=O)CC(=O)CCl", "enthalpy_above_the_lowest_of_these_ev": 1.419}
{"isomer": "ClCc1ccc([C@@H]2CO2)o1", "enthalpy_above_the_lowest_of_these_ev": 1.354}
{"isomer": "CC#C/C(O)=C/C(=O)CCl", "enthalpy_above_the_lowest_of_these_ev": 1.267}
{"isomer": "C#C[C@@H]1C(=O)OC[C@H]1CCl", "enthalpy_above_the_lowest_of_these_ev": 1.045}
{"isomer": "C=C/C=C(\\Cl)C(=O)C(C)=O", "enthalpy_above_the_lowest_of_these_ev": 0.818}
{"isomer": "CC(=O)c1ccc(CCl)o1", "enthalpy_above_the_lowest_of_these_ev": 0.000}

C11H12F2O (±0.03 eV):

{"isomer": "FC(F)/C=C/OCCc1ccccc1", "enthalpy_above_the_lowest_of_these_ev": 1.031}
{"isomer": "Cc1ccc(/C=C/OCC(F)F)cc1", "enthalpy_above_the_lowest_of_these_ev": 0.965}
{"isomer": "O=CC[C@@H](CCF)c1ccc(F)cc1", "enthalpy_above_the_lowest_of_these_ev": 0.641}
{"isomer": "O=C[C@@H](CCc1ccccc1)C(F)F", "enthalpy_above_the_lowest_of_these_ev": 0.371}
{"isomer": "O=C(CCc1ccccc1)CC(F)F", "enthalpy_above_the_lowest_of_these_ev": 0.066}
{"isomer": "Cc1ccc(CC(=O)CC(F)F)cc1", "enthalpy_above_the_lowest_of_these_ev": 0.000}

C11H8N2OS (±0.03 eV):

{"isomer": "CSc1cc(-c2ccc(C#N)cc2)no1", "enthalpy_above_the_lowest_of_these_ev": 1.384}
{"isomer": "COc1cc2c(ccc3ncncc32)s1", "enthalpy_above_the_lowest_of_these_ev": 0.000}

C10H18N2O (±0.01 eV):

{"isomer": "C#C[C@@H]1CO[C@H](C(C)(C)C)[C@@H]1NN", "enthalpy_above_the_lowest_of_these_ev": 0.159}
{"isomer": "C#C[C@@H]1CO[C@@H](C(C)(C)C)[C@H]1NN", "enthalpy_above_the_lowest_of_these_ev": 0.132}
{"isomer": "C#C[C@@H]1CO[C@H](C(C)(C)C)[C@H]1NN", "enthalpy_above_the_lowest_of_these_ev": 0.024}
{"isomer": "C#C[C@@H]1CO[C@@H](C(C)(C)C)[C@@H]1NN", "enthalpy_above_the_lowest_of_these_ev": 0.000}